## Bond dissociation enthalpies of C#CCCO[N+](=O)[O-] (calculated, isolated molecules, 298.15 K, some bonds left out, from a machine-learned potential, ±0.02 eV)

| bond | radicals formed | bond dissociation enthalpy (eV) |
| --- | --- | --- |
| C-H | [C]#CCCO[N+](=O)[O-] + hydrogen atom, [H] | 5.796 |
| C-C | [C]#C + [CH2]CO[N+](=O)[O-] | 5.417 |
| C-H | C#C[CH]CO[N+](=O)[O-] + hydrogen atom, [H] | 3.905 |
| C-O | C#CC[CH2] + [O][N+](=O)[O-] | 3.605 |
| C-C | C#C[CH2] + [CH2]O[N+](=O)[O-] | 3.403 |
| N-O | C#CCC[O] + O=[N+][O-] | 1.758 |